Calculated positions (Å), relaxed molecules. Atoms in no particular order

atom x y z
H1 -2.408 1.241 1.407
O2 -2.151 -1.292 1.559
C3 -1.371 -0.493 0.854
H4 0.497 -0.129 -0.065
C5 -0.090 -0.821 0.514
H6 1.106 4.171 -2.263
C7 -0.402 2.683 0.382
H8 0.832 -4.333 1.314
O9 3.103 -4.061 -0.619
C10 0.466 3.497 -1.713
H11 -0.303 2.534 -3.471
H12 1.032 4.267 0.210
H13 -0.433 2.726 1.463
H14 2.251 -1.723 -0.256
C15 -2.051 0.790 0.479
H16 -1.622 -2.106 1.754
C17 -1.195 1.754 -0.290
C18 1.907 -2.367 0.547
O19 -0.170 -2.908 1.588
O20 1.540 -4.760 0.794
C21 0.425 3.550 -0.323
H22 -1.764 0.994 -2.213
C23 -1.151 1.710 -1.682
H24 2.510 -2.139 1.432
C25 0.474 -2.073 0.918
H26 -2.942 0.520 -0.091
C27 2.234 -3.808 0.168
C28 -0.326 2.576 -2.391

SMILES: O=C(O)CC(=O)/C=C(\O)Cc1ccccc1


atom x y z
C1 -0.281 1.292 0.699
C2 -0.431 -0.068 2.691
C3 0.292 0.396 1.599
H4 -0.002 -0.763 3.397
H5 -0.976 1.007 -1.961
N6 3.050 1.764 -0.215
H7 1.307 0.057 1.450
C8 -1.591 1.723 0.905
C9 -0.539 -1.460 -1.103
C10 -0.185 -2.787 -0.898
C11 1.685 -1.073 -1.852
H12 -0.914 -3.492 -0.518
H13 2.924 -2.825 -1.807
F14 -2.432 -0.067 3.916
C15 0.092 0.884 -1.783
C16 -2.328 1.266 1.991
N17 1.034 -3.277 -1.141
C18 1.902 1.770 -0.349
H19 0.150 2.776 -0.769
C20 0.449 1.750 -0.546
H21 -2.042 2.423 0.214
C22 -1.728 0.375 2.863
C23 1.941 -2.418 -1.612
H24 -3.341 1.596 2.169
H25 -1.543 -1.126 -0.876
H26 2.470 -0.431 -2.228
H27 0.626 1.280 -2.647
C28 0.413 -0.570 -1.592

SMILES: N#C[C@@H](Cc1ccncc1)c1ccc(F)cc1


atom x y z
H1 0.700 2.558 0.814
C2 0.554 0.396 0.710
C3 -0.154 0.222 -0.636
O4 1.581 1.793 -0.895
H5 -2.234 -1.710 -0.539
O6 -1.164 -0.578 2.113
H7 0.628 -1.717 -1.071
H8 1.266 -0.426 0.834
N9 -1.282 -1.922 -0.263
H10 -1.163 -1.173 1.320
H11 2.258 1.745 1.038
H12 -0.634 -1.186 -2.173
C13 0.745 1.000 -1.590
H14 -1.123 0.734 -0.629
C15 -0.314 0.432 1.957
O16 -0.214 1.313 2.771
H17 -1.170 -2.922 -0.365
C18 1.309 1.708 0.516
C19 -0.333 -1.205 -1.126
O20 0.746 0.932 -2.784

SMILES: NC[C@@H]1C(=O)OC[C@H]1C(=O)O


atom x y z
C1 1.588 -0.741 -0.250
O2 -0.647 -2.278 -1.750
H3 2.138 2.494 -0.192
C4 1.754 1.665 0.404
H5 -0.124 1.779 -0.655
H6 -0.663 -0.168 -1.855
H7 -0.035 -1.744 0.693
N8 -1.764 0.354 1.112
C9 0.228 1.675 0.370
C10 -1.887 -1.854 -1.167
H11 2.038 -1.640 -0.650
H12 0.109 0.227 1.963
C13 -0.269 0.369 0.952
C14 2.313 0.371 -0.109
C15 0.128 -0.841 0.103
H16 -2.680 -1.657 -1.875
H17 2.108 1.838 1.424
C18 -0.710 -0.988 -1.147
O19 -2.429 1.134 0.451
O20 -2.218 -0.485 1.876
H21 3.362 0.350 -0.373
H22 -2.167 -2.376 -0.261
H23 -0.170 2.516 0.935

SMILES: O=[N+]([O-])[C@@H]1CCC=C[C@@H]1[C@@H]1CO1


atom x y z
C1 -1.459 -3.311 -0.693
C2 -0.626 -1.757 -2.548
C3 -0.536 -2.211 -1.152
H4 3.121 -0.058 -1.527
C5 1.550 1.001 0.346
H6 -2.146 -3.713 -1.423
C7 1.275 2.343 2.397
H8 -1.447 -1.671 0.808
H9 -2.570 2.066 2.271
C10 0.688 1.626 1.349
C11 0.354 -1.200 -3.278
H12 0.143 -1.002 -4.324
H13 -1.067 -4.029 0.010
C14 0.507 2.959 3.377
H15 -1.195 0.969 0.531
H16 2.512 -1.208 -3.496
C17 -1.492 2.138 2.288
H18 2.353 2.423 2.442
C19 -0.868 2.845 3.301
H20 -1.582 -1.927 -3.034
C21 -1.687 -1.910 -0.217
H22 0.092 0.359 -1.037
C23 -0.710 1.531 1.317
C24 2.065 -0.200 -1.727
H25 0.957 3.517 4.185
F26 -1.624 3.433 4.243
C27 1.145 0.402 -0.789
C28 1.715 -0.887 -2.835
H29 -2.527 -1.370 -0.632
H30 0.450 -2.193 -0.710
H31 2.614 1.037 0.556

SMILES: Fc1ccc(/C=C/C=C\C=C/C2CC2)cc1


atom x y z
O1 0.775 0.531 1.037
C2 0.454 -0.293 0.227
H3 0.187 -2.354 -0.460
H4 1.206 -1.648 2.354
O5 -2.120 1.155 0.030
C6 0.502 -1.758 0.383
C7 -0.154 1.398 -1.237
H8 0.641 1.989 -0.796
H9 0.947 -3.358 1.675
H10 -0.258 1.570 -2.300
O11 -0.011 0.039 -1.020
N12 -1.429 1.919 -0.609
O13 -1.645 3.100 -0.820
C14 0.909 -2.289 1.535

SMILES: C=CC(=O)OC[N+](=O)[O-]


atom x y z
C1 0.532 -1.080 0.185
C2 -0.418 -0.934 1.107
O3 0.820 -0.212 -0.823
Br4 -0.689 -2.289 2.387
C5 -0.103 0.831 -1.048
H6 -1.057 -0.076 1.217
O7 -0.097 1.799 -0.046
H8 -1.115 0.428 -1.079
H9 0.760 2.231 -0.048
H10 0.183 1.242 -2.014
H11 1.182 -1.940 0.162

SMILES: OCO/C=C/Br


atom x y z
C1 1.195 -2.141 -1.837
C2 -0.822 0.884 2.210
C3 0.632 -0.344 -0.271
C4 0.425 1.005 0.020
C5 0.621 1.947 -0.996
C6 1.356 -3.314 -2.073
C7 -1.649 -0.279 1.940
H8 -3.051 -1.695 2.643
H9 -1.654 -0.678 0.934
C10 1.159 0.202 -2.566
C11 -2.426 -0.846 2.873
H12 0.543 -1.086 0.509
H13 -0.963 1.346 3.181
H14 1.116 2.286 -3.053
H15 -2.445 -0.469 3.887
H16 1.497 -4.345 -2.281
H17 1.441 -0.118 -3.559
C18 0.992 -0.752 -1.558
C19 0.051 1.467 1.365
C20 0.977 1.547 -2.277
H21 0.484 2.997 -0.777
H22 0.521 2.388 1.689

SMILES: C#Cc1cccc(/C=C\C=C)c1